Reaction enthalpies from bond strengths, computed (isolated molecules, 298.15 K, bond dissociation enthalpies in kcal/mol, ±0.5 kcal/mol):

OCc1ccncc1CO + chloromethane (CCl) -> methane (C) + OCc1ccncc1C(O)Cl: ΔH -8.8 kcal/mol
  broken: H-C in OCc1ccncc1CO 81.4, C-Cl in chloromethane (CCl) 83.6
  formed: H-C in methane (C) 104.7, C-Cl in OCc1ccncc1C(O)Cl 69.1

OCc1cnccc1-c1ccccc1 + methane (C) -> ethanol (CCO) + (4-pyridyl)benzene (c1ccc(-c2ccncc2)cc1): ΔH 2.8 kcal/mol
  broken: C-C in OCc1cnccc1-c1ccccc1 98.1, C-H in methane (C) 104.7
  formed: C-C in ethanol (CCO) 87.0, C-H in (4-pyridyl)benzene (c1ccc(-c2ccncc2)cc1) 113.0

OCc1cnccc1Br + hydrogen sulfide (S) -> Sc1cnccc1Br + methanol (CO): ΔH 7.3 kcal/mol
  broken: C-C in OCc1cnccc1Br 101.4, S-H in hydrogen sulfide (S) 90.9
  formed: C-S in Sc1cnccc1Br 89.0, C-H in methanol (CO) 96.0